Electron affinities of radicals, calculated (gas phase, 298.15 K, ±3 kJ/mol)

radical: anion, electron affinity (kJ/mol)
- [CH2]S(=O)(=O)C=CN(C)Cc1ccc(N)cc1: [CH2-]S(=O)(=O)C=CN(C)Cc1ccc(N)cc1, 180
- CN(C=CS(C)(=O)=O)Cc1ccc([NH])cc1: CN(C=CS(C)(=O)=O)Cc1ccc([NH-])cc1, 210
- NC1CCC(C[O])C1: NC1CCC(C[O-])C1, 217